Computed reaction enthalpies from bond strengths (isolated molecules, 298.15 K, bond dissociation enthalpies in kJ/mol, ±1.9 kJ/mol):

CN1CCNCC1 + N → CN1CCN(N)CC1 + [H][H]
Broken: N-H in CN1CCNCC1 398.4, N-H in N 448.6
Formed: N-N in CN1CCN(N)CC1 269.2, H-H in [H][H] 435.4
ΔH = 847.0 - 704.6 = 142.4 kJ/mol